## Reaction energies (calculated, isolated molecules, 298.15 K, ±0.03 eV)

reaction	reaction enthalpy (eV)	ΔG (eV)
C#Cc1nsnc1B(O)O + C -> C#C + Cc1nsnc1B(O)O	0.100	0.078
C#Cc1nsnc1B(O)O + [H][H] -> C=Cc1nsnc1B(O)O	-1.783	-1.396